Isomers of C6H7N3S, computed (gas phase, 298.15 K, ±0.5 kcal/mol)

isomer                       ΔH relative to the lowest isomer listed (kcal/mol)
C1C[C@H]2Nc3nsnc3[C@@H]12    0.0
C[C@@H](N=[N+]=[N-])c1cccs1  19.0
C#Cc1nnc(NCC)s1              33.9